Distorted molecules, calculated forces (eV/Å, ±0.009) and positions (Å). Atoms in the order of the SMILES, hydrogens last

CC(=O)OC[C@@](N)(C#N)C(C)(C)C

Energy above the relaxed shape: 2.133 eV

Forces:
C1 1.832 3.512 -0.831
C2 0.013 -2.691 0.507
O3 0.603 1.850 -1.901
O4 -0.462 -0.425 1.653
C5 -5.524 2.069 -1.793
C6 2.893 -0.179 -0.057
N7 -0.090 2.860 -0.072
C8 -3.682 2.464 -4.712
N9 2.959 -2.624 3.723
C10 -1.199 -1.745 2.095
C11 -1.673 0.512 1.598
C12 -1.558 2.368 5.096
C13 0.798 3.971 -5.400
H14 -0.719 0.007 0.458
H15 -0.951 -1.089 0.411
H16 0.268 -1.133 0.560
H17 1.971 -1.805 1.354
H18 1.462 -0.782 -0.448
H19 0.235 0.317 -0.482
H20 -1.010 -2.464 0.555
H21 1.136 1.112 -0.965
H22 0.923 -0.876 0.539
H23 -0.436 -0.594 -0.769
H24 0.517 0.494 -0.777
H25 -1.061 -1.605 -1.629
H26 2.264 -1.805 -1.860
H27 -0.103 -0.452 0.294
H28 -0.902 0.384 0.970
H29 1.496 -1.655 1.883

Positions:
C1 -2.609 -3.186 -1.742
C2 -1.988 -2.448 -0.522
O3 -2.179 -2.878 0.621
O4 -1.067 -1.517 -0.909
C5 -0.397 -0.847 0.256
C6 0.241 0.337 -0.374
N7 1.317 -0.235 -1.277
C8 -0.682 1.212 -1.071
N9 -1.360 1.844 -1.858
C10 0.938 1.211 0.695
C11 -0.122 1.867 1.565
C12 1.828 0.335 1.549
C13 1.802 2.230 0.189
H14 -1.754 -3.551 -2.355
H15 -3.256 -3.934 -1.415
H16 -3.107 -2.383 -2.365
H17 0.202 -1.513 0.724
H18 -1.278 -0.488 0.890
H19 0.836 -0.858 -1.915
H20 1.741 0.637 -1.770
H21 -0.798 1.119 2.133
H22 -0.814 2.568 0.997
H23 0.377 2.486 2.362
H24 1.247 -0.326 2.253
H25 2.415 1.063 2.295
H26 2.486 -0.212 1.022
H27 2.191 2.965 0.893
H28 2.671 1.842 -0.434
H29 1.177 2.943 -0.619

C=Cc1ncccc1[Si](C)(C)C

Energy above the relaxed shape: 0.306 eV

Forces:
C1 -0.044 2.843 0.544
C2 -0.047 -1.626 -0.591
C3 -0.489 2.278 -0.464
N4 0.147 -0.829 -0.417
C5 0.553 -0.792 0.873
C6 -0.287 -0.408 -0.171
C7 -0.520 0.354 -0.217
C8 0.300 -1.000 -0.056
Si9 0.870 -1.142 -0.115
C10 1.747 0.685 0.846
C11 -0.283 0.705 -0.588
C12 -0.359 -0.962 -0.844
H13 0.250 -1.444 0.714
H14 -0.168 -0.287 -0.699
H15 0.022 0.178 0.134
H16 -0.162 0.191 0.025
H17 0.141 0.235 -0.120
H18 0.168 0.724 0.267
H19 -0.244 -0.045 0.238
H20 -1.565 -0.281 -0.763
H21 -0.016 0.145 -0.069
H22 0.141 -0.797 0.405
H23 0.095 0.048 0.206
H24 -0.158 0.156 0.129
H25 -0.063 0.185 -0.243
H26 -0.225 -0.064 0.235
H27 0.194 0.948 0.740

Positions:
C1 0.040 3.058 1.738
C2 0.076 1.854 1.221
C3 -0.195 1.524 -0.192
N4 -0.496 2.625 -0.963
C5 -0.733 2.420 -2.268
C6 -0.670 1.143 -2.842
C7 -0.387 0.033 -2.051
C8 -0.168 0.235 -0.682
Si9 0.192 -1.253 0.380
C10 0.125 -2.803 -0.729
C11 -1.055 -1.512 1.734
C12 1.949 -1.185 1.099
H13 -0.184 3.983 1.122
H14 0.265 3.244 2.803
H15 0.309 0.998 1.843
H16 -0.927 3.282 -2.882
H17 -0.928 0.981 -3.878
H18 -0.426 -0.982 -2.483
H19 0.865 -2.749 -1.542
H20 -0.830 -2.919 -1.136
H21 0.353 -3.689 -0.126
H22 -0.846 -2.425 2.240
H23 -2.054 -1.577 1.288
H24 -1.036 -0.712 2.465
H25 2.169 -2.125 1.628
H26 2.696 -1.046 0.304
H27 2.060 -0.406 1.804

C[C@@H]1C=C1[S@@](C)=O

Energy above the relaxed shape: 0.158 eV

Forces:
C1 -1.204 -1.379 -0.838
C2 0.350 -0.141 -0.687
C3 -0.773 -0.781 1.204
C4 -0.726 1.083 -0.296
S5 -0.471 0.905 0.073
C6 0.083 -0.604 -1.257
O7 0.891 -0.498 -0.185
H8 -0.343 0.939 -0.375
H9 1.265 0.075 0.708
H10 0.205 -0.030 0.206
H11 0.776 0.120 0.437
H12 0.102 -0.017 -0.046
H13 -0.018 0.012 0.120
H14 -0.478 0.372 0.278
H15 0.340 -0.058 0.658

Positions:
C1 -1.231 0.342 1.515
C2 -1.250 -0.685 0.383
C3 -0.231 -1.816 0.283
C4 -0.002 -0.846 -0.514
S5 0.895 -0.239 -1.857
C6 1.335 1.332 -1.023
O7 2.110 -1.031 -1.990
H8 -1.591 1.275 1.158
H9 -0.248 0.477 1.856
H10 -1.909 0.029 2.306
H11 -2.239 -0.848 -0.106
H12 0.016 -2.788 0.662
H13 1.934 1.879 -1.751
H14 0.422 1.848 -0.817
H15 1.904 1.082 -0.157